**Deprotonation enthalpies of Cc1c[nH]c2cc(Br)ccc12, calculated (gas phase, 298.15 K, ±0.5 kcal/mol)**

| ion formed | atom | deprotonation enthalpy (kcal/mol) |
| --- | --- | --- |
| Cc1c[n-]c2cc(Br)ccc12 | N | 344.2 |